Acidities (calculated, gas phase, 298.15 K, from a machine-learned potential, ±0.02 eV):

CP(C)C(N)CC(F)(F)F:

ion formed,atom,deprotonation enthalpy (eV)
CP(C)C([NH-])CC(F)(F)F,N,16.308

O=C(O)CNB(O)O:

ion formed,atom,deprotonation enthalpy (eV)
O=C([O-])CNB(O)O,O,14.357
O=C(O)CNB([O-])O,O,15.107
O=C(O)[CH-]NB(O)O,C,15.610
O=C(O)C[N-]B(O)O,N,16.085